Bracelet cut from cubic boron nitride, B7H20N7, heated, 1.5 ps at each temperature, computed:

{"temperature (K)": "300", "bonds left from before heating": "100%", "pieces": "1", "outcome": "holds its shape"}
{"temperature (K)": "700", "bonds left from before heating": "100%", "pieces": "1", "outcome": "holds its shape"}
{"temperature (K)": "1100", "bonds left from before heating": "100%", "pieces": "1", "outcome": "holds its shape"}
{"temperature (K)": "1600", "bonds left from before heating": "90%", "pieces": "2", "outcome": "loses a piece"}
{"temperature (K)": "2200", "bonds left from before heating": "76%", "pieces": "4", "outcome": "breaks up"}

Pieces at the end of 1600 K: B6H17N7 and BH3

Relaxed (Å):
B 3.57 -0.03 -0.03
N 4.53 -0.90 -0.90
N 4.57 0.89 0.88
B 5.40 -1.86 -0.03
B 5.40 -0.03 -1.87
B 5.41 -0.03 1.80
B 5.41 1.80 -0.03
N 6.32 -0.87 0.88
N 6.32 0.89 -0.87
N 6.37 0.94 2.70
N 6.38 2.70 0.94
B 7.24 -0.03 -0.03
B 7.31 1.88 1.88
N 8.14 0.94 0.94
H 2.91 0.73 -0.70
H 2.91 -0.70 0.73
H 3.95 -1.48 -1.49
H 3.90 1.43 1.43
H 6.16 -2.52 -0.71
H 4.73 -2.52 0.72
H 6.16 -0.70 -2.53
H 4.73 0.72 -2.53
H 4.76 -0.68 2.57
H 4.76 2.58 -0.68
H 6.86 -1.53 1.43
H 6.86 1.43 -1.54
H 5.78 1.48 3.32
H 6.91 0.35 3.33
H 5.79 3.33 1.48
H 6.92 3.33 0.35
H 8.01 -0.67 -0.68
H 8.01 2.57 2.57
H 8.76 0.34 1.48
H 8.77 1.48 0.35